## Reaction enthalpies from bond strengths (calculated, isolated molecules, 298.15 K, bond dissociation enthalpies in kJ/mol, ±3 kJ/mol)

C=Cc1c[nH]c2cc(C(C)C)ccc12 + OO -> C=Cc1c[nH]c2cc(O)ccc12 + CC(C)O
Broken: C-C in C=Cc1c[nH]c2cc(C(C)C)ccc12 422.4, O-O in OO 209.5
Formed: C-O in C=Cc1c[nH]c2cc(O)ccc12 465.0, C-O in CC(C)O 398.9
ΔH = 631.9 - 863.9 = -232.0 kJ/mol